## Electron affinities of radicals, computed (isolated molecules, 298.15 K, ±0.4 kcal/mol)

radical	anion	electron affinity (kcal/mol)
[CH2]C(=O)C=C=C	C=C=CC([CH2-])=O	44.0
C=C=CC([NH])=O	C=C=CC([NH-])=O	66.5
C=C=CB([O])O	C=C=CB([O-])O	75.0